Conformers of C[C@]1(C(=O)O)SNC[C@H]1C#N (calculated, gas phase, atoms numbered as in the SMILES, hydrogens last, machine-learned potential, ±0.004 eV)

conformer: shape | relative energy (eV)
- 1: C1-C2-C3-O4 161°; C2-C3-O5-H15 -177° | 0.000
- 2: C1-C2-C3-O4 -12°; C2-C3-O5-H15 -179° | 0.041
- 3: C1-C2-C3-O4 143°; C2-C3-O5-H15 -176° | 0.110
- 4: C1-C2-C3-O4 -22°; C2-C3-O5-H15 179° | 0.112
- 5: C1-C2-C3-O4 -99°; C2-C3-O5-H15 -179° | 0.168